Tautomers, computed (gas phase, 298.15 K, machine-learned potential, ±0.02 eV)

tautomer A: tautomer B | ΔH (A to B) (eV) | ΔG (A to B) (eV)
N=C(O)CNC(O)=NC=CO: NC(=O)CNC(=O)NCC=O | -1.370 | -1.416
NC(O)=CNC(O)=NC=CO: NC(=O)CNC(=O)NCC=O | -1.723 | -1.753
N=C(O)CN=C(O)NC=CO: NC(=O)CNC(=O)NCC=O | -1.513 | -1.495
N=C(O)CNC(=O)NCC=O: NC(=O)CNC(=O)NCC=O | -0.604 | -0.606